Bond lengths and angles (computed, gas phase, atoms numbered as in the SMILES, hydrogens last):

CC(=O)Nc1nnoc1[Si@](C)(CSCBr)CC(C)(C)C:

bond	length (Å)
C1-C2	1.502
C2=O3	1.219
C2-N4	1.364
N4-C5	1.390
C5:N6	1.371
N6:N7	1.261
N7:O8	1.396
O8:C9	1.361
C9-Si10	1.891
Si10-C11	1.867
Si10-C12	1.886
C12-S13	1.815
S13-C14	1.771
C14-Br15	1.972
Si10-C16	1.873
C16-C17	1.543
C17-C18	1.528
C17-C19	1.527
C17-C20	1.530
C9:C5	1.365

angle	value (degrees)
C1-C2-O3	122.8
C1-C2-N4	115.9
O3-C2-N4	121.3
C2-N4-C5	124.2
N4-C5-N6	117.5
N4-C5-C9	133.6
N6-C5-C9	108.9
C5-N6-N7	109.6
N6-N7-O8	108.2
N7-O8-C9	108.7
O8-C9-Si10	116.1
O8-C9-C5	104.6
Si10-C9-C5	139.1
C9-Si10-C11	104.4

CC[C@H]1C[C@H](/N=C\N(O)c2nnns2)N[C@H]1CN:

bond	length (Å)
C1-C2	1.523
C2-C3	1.522
C3-C4	1.544
C4-C5	1.539
C5-N6	1.447
N6=C7	1.273
C7-N8	1.391
N8-O9	1.387
N8-C10	1.361
C10:N11	1.314
N11:N12	1.355
N12:N13	1.274
N13:S14	1.693
C5-N15	1.482
N15-C16	1.468
C16-C17	1.525
C17-N18	1.460
C16-C3	1.543
S14:C10	1.704

angle	value (degrees)
C1-C2-C3	112.1
C2-C3-C4	114.6
C2-C3-C16	116.2
C4-C3-C16	103.3
C3-C4-C5	105.4
C4-C5-N6	113.1
C4-C5-N15	106.1
N6-C5-N15	110.6
C5-N6-C7	120.6
N6-C7-N8	130.1
C7-N8-O9	123.5
C7-N8-C10	122.3
O9-N8-C10	113.0
N8-C10-N11	124.5

CC[C@H]1C[C@H](/N=C\N(O)c2nnns2)N[C@@H]1CN:

bond	length (Å)
C1-C2	1.521
C2-C3	1.525
C3-C4	1.537
C4-C5	1.525
C5-N6	1.444
N6=C7	1.272
C7-N8	1.388
N8-O9	1.386
N8-C10	1.360
C10:N11	1.314
N11:N12	1.354
N12:N13	1.274
N13:S14	1.694
C5-N15	1.479
N15-C16	1.470
C16-C17	1.519
C17-N18	1.462
C16-C3	1.555
S14:C10	1.704

angle	value (degrees)
C1-C2-C3	113.3
C2-C3-C4	113.8
C2-C3-C16	111.3
C4-C3-C16	104.2
C3-C4-C5	104.2
C4-C5-N6	112.0
C4-C5-N15	104.2
N6-C5-N15	113.0
C5-N6-C7	122.8
N6-C7-N8	130.5
C7-N8-O9	123.3
C7-N8-C10	122.9
O9-N8-C10	113.6
N8-C10-N11	124.5

Cl[C@H]1CS1:

bond	length (Å)
Cl1-C2	1.753
C2-C3	1.475
C3-S4	1.817
S4-C2	1.791

angle	value (degrees)
Cl1-C2-C3	118.4
Cl1-C2-S4	119.3
C3-C2-S4	66.8
C2-C3-S4	65.0
C3-S4-C2	48.3